## Electron affinities of radicals (computed, gas phase, 298.15 K, ±1.9 kJ/mol)

radical: anion | electron affinity (kJ/mol)
C#CCN[CH]C(C)=O: C#CCN[CH-]C(C)=O | 128.3
C#CC[N]CC(C)=O: C#CC[N-]CC(C)=O | 147.1
N[CH]S(=O)(=O)NCS: N[CH-]S(=O)(=O)NCS | 164.8
CC1(C=N[O])CCC1S: CC1(C=N[O-])CCC1S | 173.1
[S]CC1CC1: [S-]CC1CC1 | 197.7
C#CCNCC([CH2])=O: C#CCNCC([CH2-])=O | 207.6
CC1(C=NO)CCC1[S]: CC1(C=NO)CCC1[S-] | 225.8
O=C([C]1CC1)C(F)(F)F: O=C([C-]1CC1)C(F)(F)F | 261.0
NCS(=O)(=O)NC[S]: NCS(=O)(=O)NC[S-] | 303.7
[C]#CCNCC(C)=O: [C-]#CCNCC(C)=O | 307.8
NCS(=O)(=O)[N]CS: NCS(=O)(=O)[N-]CS | 318.0
CCCOP([O])(=O)O: CCCOP(=O)([O-])O | 413.3